Tautomers, calculated (gas phase, 298.15 K, ±0.018 to 0.04 eV)

{"tautomer_a": "CC(=O)ONC(=S)NC(C)C", "tautomer_b": "C=C(O)ONC(=S)NC(C)C", "delta_h_a_to_b_ev": 1.046, "delta_g_a_to_b_ev": 1.087}
{"tautomer_a": "CC(=O)ONC(=S)NC(C)C", "tautomer_b": "CC(=O)ONC(S)=NC(C)C", "delta_h_a_to_b_ev": 0.519, "delta_g_a_to_b_ev": 0.510}
{"tautomer_a": "CC(=O)ONC(=S)NC(C)C", "tautomer_b": "C=C(O)ON=C(S)NC(C)C", "delta_h_a_to_b_ev": 1.264, "delta_g_a_to_b_ev": 1.272}
{"tautomer_a": "CC(=O)ONC(=S)NC(C)C", "tautomer_b": "C=C(O)ONC(S)=NC(C)C", "delta_h_a_to_b_ev": 1.576, "delta_g_a_to_b_ev": 1.618}
{"tautomer_a": "CC(=O)C[SiH2]OCc1ccc(C#N)cc1", "tautomer_b": "C=C(O)C[SiH2]OCc1ccc(C#N)cc1", "delta_h_a_to_b_ev": 0.564, "delta_g_a_to_b_ev": 0.585}
{"tautomer_a": "CC(=O)C[SiH2]OCc1ccc(C#N)cc1", "tautomer_b": "CC(O)=C[SiH2]OCc1ccc(C#N)cc1", "delta_h_a_to_b_ev": 0.347, "delta_g_a_to_b_ev": 0.357}
{"tautomer_a": "CS(=O)(=O)CNC(=O)C(CO)C[N+](=O)[O-]", "tautomer_b": "CS(=O)(=O)CNC(=O)C(C=[N+]([O-])O)CO", "delta_h_a_to_b_ev": 0.597, "delta_g_a_to_b_ev": 0.557}
{"tautomer_a": "CS(=O)(=O)CNC(=O)C(CO)C[N+](=O)[O-]", "tautomer_b": "CS(=O)(=O)CNC(O)=C(C=[N+]([O-])O)CO", "delta_h_a_to_b_ev": 1.015, "delta_g_a_to_b_ev": 1.025}
{"tautomer_a": "CS(=O)(=O)CNC(=O)C(CO)C[N+](=O)[O-]", "tautomer_b": "CS(=O)(=O)CN=C(O)C(CO)C[N+](=O)[O-]", "delta_h_a_to_b_ev": 0.528, "delta_g_a_to_b_ev": 0.527}
{"tautomer_a": "CS(=O)(=O)CNC(=O)C(CO)C[N+](=O)[O-]", "tautomer_b": "CS(=O)(=O)CN=C(O)C(C=[N+]([O-])O)CO", "delta_h_a_to_b_ev": 0.928, "delta_g_a_to_b_ev": 0.939}
{"tautomer_a": "CC(=O)OC(C)c1ccc(C#N)cc1", "tautomer_b": "C=C(O)OC(C)c1ccc(C#N)cc1", "delta_h_a_to_b_ev": 1.121, "delta_g_a_to_b_ev": 1.149}
{"tautomer_a": "CC(=O)CC(=O)Nc1cccc([N+](=O)[O-])c1", "tautomer_b": "CC(=O)CC(O)=Nc1cccc([N+](=O)[O-])c1", "delta_h_a_to_b_ev": 0.533, "delta_g_a_to_b_ev": 0.541}
{"tautomer_a": "CC(=O)CC(=O)Nc1cccc([N+](=O)[O-])c1", "tautomer_b": "C=C(O)C=C(O)Nc1cccc([N+](=O)[O-])c1", "delta_h_a_to_b_ev": 1.274, "delta_g_a_to_b_ev": 1.303}
{"tautomer_a": "CC(=O)CC(=O)Nc1cccc([N+](=O)[O-])c1", "tautomer_b": "CC(=O)C=C(O)Nc1cccc([N+](=O)[O-])c1", "delta_h_a_to_b_ev": 0.291, "delta_g_a_to_b_ev": 0.308}
{"tautomer_a": "CC(=O)CC(=O)Nc1cccc([N+](=O)[O-])c1", "tautomer_b": "CC(O)=CC(=O)Nc1cccc([N+](=O)[O-])c1", "delta_h_a_to_b_ev": -0.023, "delta_g_a_to_b_ev": 0.017}
{"tautomer_a": "N#Cc1cc[nH]c(=O)c1", "tautomer_b": "N#Cc1ccnc(O)c1", "delta_h_a_to_b_ev": -0.052, "delta_g_a_to_b_ev": -0.045}
{"tautomer_a": "COC(=O)CNc1cccc(C=O)c1", "tautomer_b": "COC(O)C=Nc1cccc(C=O)c1", "delta_h_a_to_b_ev": 0.966, "delta_g_a_to_b_ev": 0.969}
{"tautomer_a": "COC(=O)CNc1cccc(C=O)c1", "tautomer_b": "COC(O)=CNc1cccc(C=O)c1", "delta_h_a_to_b_ev": 1.099, "delta_g_a_to_b_ev": 1.075}
{"tautomer_a": "CN(C)c1cccc(C(=O)NCBr)c1", "tautomer_b": "CN(C)c1cccc(C(O)=NCBr)c1", "delta_h_a_to_b_ev": 0.534, "delta_g_a_to_b_ev": 0.542}
{"tautomer_a": "[N-]=[N+]=CC1CC(C=O)CO1", "tautomer_b": "[N-]=[N+]=CC1CC(=CO)CO1", "delta_h_a_to_b_ev": 0.360, "delta_g_a_to_b_ev": 0.352}
{"tautomer_a": "NCc1cccc2cc(O)[nH]c12", "tautomer_b": "NCc1cccc2c1NC(=O)C2", "delta_h_a_to_b_ev": -0.552, "delta_g_a_to_b_ev": -0.551}
{"tautomer_a": "NCc1cccc2cc(O)[nH]c12", "tautomer_b": "NCc1cccc2c1N=C(O)C2", "delta_h_a_to_b_ev": 0.009, "delta_g_a_to_b_ev": 0.004}
{"tautomer_a": "CC#CC1C(=O)NC1C(C)(C)C", "tautomer_b": "CC#CC1=C(O)NC1C(C)(C)C", "delta_h_a_to_b_ev": 1.006, "delta_g_a_to_b_ev": 1.011}
{"tautomer_a": "CC#CC1C(=O)NC1C(C)(C)C", "tautomer_b": "CC#CC1C(O)=NC1C(C)(C)C", "delta_h_a_to_b_ev": 0.666, "delta_g_a_to_b_ev": 0.673}
{"tautomer_a": "C[Si](C)(C)NC(=O)C(=CNO)c1onnc1C(=O)COC(F)(F)F", "tautomer_b": "C[Si](C)(C)NC(=O)C(C=NO)=c1onnc1=C(O)COC(F)(F)F", "delta_h_a_to_b_ev": 0.208, "delta_g_a_to_b_ev": 0.236}
{"tautomer_a": "C[Si](C)(C)NC(=O)C(=CNO)c1onnc1C(=O)COC(F)(F)F", "tautomer_b": "C[Si](C)(C)NC(=O)C(CN=O)=C1ON=NC1C(=O)COC(F)(F)F", "delta_h_a_to_b_ev": 1.274, "delta_g_a_to_b_ev": 1.237}
{"tautomer_a": "C[Si](C)(C)NC(=O)C(=CNO)c1onnc1C(=O)COC(F)(F)F", "tautomer_b": "C[Si](C)(C)N=C(O)C(C=NO)=C1ONN=C1C(O)=COC(F)(F)F", "delta_h_a_to_b_ev": 1.980, "delta_g_a_to_b_ev": 2.003}